## Electron affinities of radicals, computed (gas phase, 298.15 K, from a machine-learned potential, ±2 kJ/mol)

radical: anion | electron affinity (kJ/mol)
- N#CCOC(=O)[C](N)O: N#CCOC(=O)[C-](N)O | 150
- [CH2]C(=O)NCC=O: [CH2-]C(=O)NCC=O | 179
- CC(=O)N[CH]C=O: CC(=O)N[CH-]C=O | 179
- N#C[CH]Cl: N#C[CH-]Cl | 183
- N#C[CH]OC(=O)C(N)O: N#C[CH-]OC(=O)C(N)O | 192
- CS(=O)(=O)CC[CH]C#N: CS(=O)(=O)CC[CH-]C#N | 201
- N#C[CH]C=C=CS: N#C[CH-]C=C=CS | 206
- N#CCOC(=O)C([NH])O: N#CCOC(=O)C([NH-])O | 209
- CS(=O)(=O)[CH]CCC#N: CS(=O)(=O)[CH-]CCC#N | 242
- [CH2]S(=O)(=O)CCCC#N: [CH2-]S(=O)(=O)CCCC#N | 254
- N#CCC=C=C[S]: N#CCC=C=C[S-] | 255
- N#CCOC(=O)C(N)[O]: N#CCOC(=O)C(N)[O-] | 289
- CC(=O)[N]CC=O: CC(=O)[N-]CC=O | 296
- CC1CSC(B([O])O)S1: CC1CSC(B([O-])O)S1 | 316
- [C]#Cn1nncc1Cl: [C-]#Cn1nncc1Cl | 368